**Computed reaction enthalpies from bond strengths (gas phase, 298.15 K, bond dissociation enthalpies in kcal/mol, machine-learned potential, ±0.6 kcal/mol)**

O=C(O)c1ccncc1C(=O)O + N (ammonia) → NO (hydroxylamine) + O=Cc1cnccc1C(=O)O; broken O-C in O=C(O)c1ccncc1C(=O)O 102.9, N-H in N (ammonia) 107.2; formed O-N in NO (hydroxylamine) 63.6, C-H in O=Cc1cnccc1C(=O)O 85.8; ΔH 210.1 - 149.4 = 60.7 kcal/mol

O=C(O)c1ccncc1Cc1ccccc1 + ClCl (chlorine) → O=C(O)c1c(Cl)cncc1Cc1ccccc1 + Cl (hydrogen chloride); broken C-H in O=C(O)c1ccncc1Cc1ccccc1 113.9, Cl-Cl in ClCl (chlorine) 57.8; formed C-Cl in O=C(O)c1c(Cl)cncc1Cc1ccccc1 94.4, H-Cl in Cl (hydrogen chloride) 103.0; ΔH 171.7 - 197.4 = -25.7 kcal/mol